# Tautomeric equilibria, computed (gas phase, 298.15 K, from a machine-learned potential, ±2 kJ/mol)

tautomer A	tautomer B	ΔH (A to B) (kJ/mol)	ΔG (A to B) (kJ/mol)
COC(=O)c1oc(N)cc1Cc1ccccc1	COC(=O)C1=C(Cc2ccccc2)CC(=N)O1	27.4	27.5
COC(=O)c1oc(N)cc1Cc1ccccc1	COC(O)=C1OC(=N)C=C1Cc1ccccc1	101.4	103.5
COC(=O)c1oc(N)cc1Cc1ccccc1	COC(=O)C1OC(=N)C=C1Cc1ccccc1	20.2	20.8
CC(=O)NCP(C)C	CC(O)=NCP(C)C	55.0	57.4
CC(=O)NCP(C)C	C=C(O)NCP(C)C	104.0	105.9
CSc1ccc(OC(C)=O)[nH]1	C=C(O)Oc1ccc(SC)[nH]1	113.5	115.8
O=C1CC([N+](=O)[O-])CCN1CO	O=[N+]([O-])C1C=C(O)N(CO)CC1	84.6	83.9
O=C1CC([N+](=O)[O-])CCN1CO	[O-][N+](O)=C1C=C(O)N(CO)CC1	107.8	106.4
O=C1CC([N+](=O)[O-])CCN1CO	O=C1CC(=[N+]([O-])O)CCN1CO	46.4	44.2
CC(=O)c1ccc(C(F)(F)F)nn1	C=C(O)c1ccc(C(F)(F)F)nn1	34.4	38.0
C=CCC(=NO)C1CCC1	C=CCC(N=O)C1CCC1	71.2	68.5
CCc1cc(OC(C)=O)cc(C2CC2)c1	C=C(O)Oc1cc(CC)cc(C2CC2)c1	101.6	103.9
CN(C)c1cccc(C(=O)CC#N)c1	CN(C)c1cccc(C(O)=CC#N)c1	13.8	14.6
O=C1CC(C(F)(F)F)CCN1Cl	OC1=CC(C(F)(F)F)CCN1Cl	72.3	73.6
CNc1ncc2c(n1)CCCCO2	CN=c1nc2c(c[nH]1)OCCCC2	78.8	77.7
CNc1ncc2c(n1)CCCCO2	CN=c1ncc2c([nH]1)CCCCO2	83.4	81.6
CNc1ncc2c(n1)CCCCO2	CN=C1NC=C2OCCCC=C2N1	114.7	112.9
CNc1ncc2c(n1)CCCCO2	CNC1=NC=C2OCCCC=C2N1	98.3	96.2
O=C(O)CCC(Cl)CCc1ccccc1	OC(O)=CCC(Cl)CCc1ccccc1	100.5	102.5